# Bond lengths and angles, calculated (isolated molecules, atoms numbered as in the SMILES, hydrogens last)

## N[C@]1(Cl)CC(Cl)(Cl)N(C(F)F)C[C@@H]1NC[C@]1(C(F)(F)F)CCO1

| bond | length (Å) |
| --- | --- |
| N1-C2 | 1.428 |
| C2-Cl3 | 1.834 |
| C2-C4 | 1.524 |
| C4-C5 | 1.530 |
| C5-Cl6 | 1.820 |
| C5-Cl7 | 1.796 |
| C5-N8 | 1.416 |
| N8-C9 | 1.412 |
| C9-F10 | 1.358 |
| C9-F11 | 1.362 |
| N8-C12 | 1.465 |
| C12-C13 | 1.520 |
| C13-N14 | 1.450 |
| N14-C15 | 1.450 |
| C15-C16 | 1.517 |
| C16-C17 | 1.519 |
| C17-F18 | 1.341 |
| C17-F19 | 1.334 |
| C17-F20 | 1.334 |
| C16-C21 | 1.536 |
| C21-C22 | 1.532 |
| C22-O23 | 1.454 |
| C13-C2 | 1.535 |
| O23-C16 | 1.436 |
| N1-H24 | 1.012 |
| N1-H25 | 1.012 |
| C4-H26 | 1.088 |
| C4-H27 | 1.088 |
| C9-H28 | 1.083 |
| C12-H29 | 1.091 |
| C12-H30 | 1.086 |
| C13-H31 | 1.100 |
| N14-H32 | 1.012 |
| C15-H33 | 1.098 |
| C15-H34 | 1.090 |
| C21-H35 | 1.085 |
| C21-H36 | 1.085 |
| C22-H37 | 1.088 |
| C22-H38 | 1.088 |

| angle | value (degrees) |
| --- | --- |
| N1-C2-Cl3 | 110.1 |
| N1-C2-C4 | 108.5 |
| N1-C2-C13 | 110.5 |
| Cl3-C2-C4 | 110.3 |
| Cl3-C2-C13 | 107.4 |
| C4-C2-C13 | 110.1 |
| C2-C4-C5 | 116.8 |
| C4-C5-Cl6 | 110.7 |
| C4-C5-Cl7 | 105.9 |
| C4-C5-N8 | 111.7 |
| Cl6-C5-Cl7 | 105.7 |
| Cl6-C5-N8 | 112.5 |
| Cl7-C5-N8 | 110.0 |
| C5-N8-C9 | 118.5 |

## N[C@]1(Cl)C[C@H](F)[C@@](N)(SCOC(F)(F)F)C1

| bond | length (Å) |
| --- | --- |
| N1-C2 | 1.429 |
| C2-Cl3 | 1.838 |
| C2-C4 | 1.542 |
| C4-C5 | 1.528 |
| C5-F6 | 1.382 |
| C5-C7 | 1.538 |
| C7-N8 | 1.444 |
| C7-S9 | 1.827 |
| S9-C10 | 1.774 |
| C10-O11 | 1.447 |
| O11-C12 | 1.337 |
| C12-F13 | 1.338 |
| C12-F14 | 1.341 |
| C12-F15 | 1.321 |
| C7-C16 | 1.530 |
| C16-C2 | 1.535 |
| N1-H17 | 1.012 |
| N1-H18 | 1.012 |
| C4-H19 | 1.085 |
| C4-H20 | 1.089 |
| C5-H21 | 1.091 |
| N8-H22 | 1.012 |
| N8-H23 | 1.014 |
| C10-H24 | 1.087 |
| C10-H25 | 1.088 |
| C16-H26 | 1.087 |
| C16-H27 | 1.088 |

| angle | value (degrees) |
| --- | --- |
| N1-C2-Cl3 | 111.2 |
| N1-C2-C4 | 110.7 |
| N1-C2-C16 | 110.5 |
| Cl3-C2-C4 | 109.7 |
| Cl3-C2-C16 | 108.7 |
| C4-C2-C16 | 105.7 |
| C2-C4-C5 | 105.2 |
| C4-C5-F6 | 111.3 |
| C4-C5-C7 | 104.8 |
| F6-C5-C7 | 111.4 |
| C5-C7-N8 | 114.0 |
| C5-C7-S9 | 107.6 |
| C5-C7-C16 | 100.5 |
| N8-C7-S9 | 109.9 |

## N[C@]1(Cl)C[C@@H](F)[C@@](N)(SCOC(F)(F)F)C1

| bond | length (Å) |
| --- | --- |
| N1-C2 | 1.433 |
| C2-Cl3 | 1.832 |
| C2-C4 | 1.544 |
| C4-C5 | 1.526 |
| C5-F6 | 1.390 |
| C5-C7 | 1.537 |
| C7-N8 | 1.446 |
| C7-S9 | 1.829 |
| S9-C10 | 1.774 |
| C10-O11 | 1.448 |
| O11-C12 | 1.337 |
| C12-F13 | 1.321 |
| C12-F14 | 1.341 |
| C12-F15 | 1.338 |
| C7-C16 | 1.531 |
| C16-C2 | 1.532 |
| N1-H17 | 1.012 |
| N1-H18 | 1.012 |
| C4-H19 | 1.086 |
| C4-H20 | 1.089 |
| C5-H21 | 1.090 |
| N8-H22 | 1.011 |
| N8-H23 | 1.014 |
| C10-H24 | 1.087 |
| C10-H25 | 1.088 |
| C16-H26 | 1.086 |
| C16-H27 | 1.088 |

| angle | value (degrees) |
| --- | --- |
| N1-C2-Cl3 | 110.9 |
| N1-C2-C4 | 110.3 |
| N1-C2-C16 | 110.6 |
| Cl3-C2-C4 | 110.0 |
| Cl3-C2-C16 | 109.3 |
| C4-C2-C16 | 105.6 |
| C2-C4-C5 | 106.0 |
| C4-C5-F6 | 108.6 |
| C4-C5-C7 | 104.8 |
| F6-C5-C7 | 109.7 |
| C5-C7-N8 | 112.1 |
| C5-C7-S9 | 108.4 |
| C5-C7-C16 | 101.7 |
| N8-C7-S9 | 110.0 |